# Interaction energies of bromide, [Br-] and methanethiol, CS, Br···H, computed (gas phase, molecules kept rigid in the shapes that they have in contact, zero with the same shapes far apart, ±0.4 kJ/mol)

distance (Å)  interaction energy (kJ/mol)
2.01          -34.2
2.21          -46.0
2.41          -48.8
2.61          -47.1
2.81          -43.4
3.11          -36.9
3.41          -30.8
3.91          -22.7
4.41          -17.0
5.41          -10.4
6.41          -6.7
8.41          -3.9